## Calculated effects of one substituent (isolated molecules, 298.15 K, from a machine-learned potential, ±0.03 eV)

### Bond dissociation enthalpy

substituent: molecule; product; bond dissociation enthalpy (eV)
silyl: C=C([SiH3])C1CO1; [CH]=C([SiH3])C1CO1 + [H]; 4.776
dimethylphosphino: C=C(C1CO1)P(C)C; [CH]=C(C1CO1)P(C)C + [H]; 4.813
carbamoyl: C=C(C(N)=O)C1CO1; [CH]=C(C(N)=O)C1CO1 + [H]; 4.823
2-hydroxyethyl: C=C(CCO)C1CO1; [CH]=C(CCO)C1CO1 + [H]; 4.844
tert-butyl: C=C(C1CO1)C(C)(C)C; [CH]=C(C1CO1)C(C)(C)C + [H]; 4.849
acetyl: C=C(C(C)=O)C1CO1; [CH]=C(C(C)=O)C1CO1 + [H]; 4.850
bromo: C=C(Br)C1CO1; [CH]=C(Br)C1CO1 + [H]; 4.855
hydroxymethyl: C=C(CO)C1CO1; [CH]=C(CO)C1CO1 + [H]; 4.857
ethyl: C=C(CC)C1CO1; [CH]=C(CC)C1CO1 + [H]; 4.878
4-aminophenyl: C=C(c1ccc(N)cc1)C1CO1; [CH]=C(c1ccc(N)cc1)C1CO1 + [H]; 4.882
cyclobutyl: C=C(C1CCC1)C1CO1; [CH]=C(C1CCC1)C1CO1 + [H]; 4.883
isopropyl: C=C(C(C)C)C1CO1; [CH]=C(C(C)C)C1CO1 + [H]; 4.883
4-methoxyphenyl: C=C(c1ccc(OC)cc1)C1CO1; [CH]=C(c1ccc(OC)cc1)C1CO1 + [H]; 4.886
4-(trifluoromethyl)phenyl: C=C(c1ccc(C(F)(F)F)cc1)C1CO1; [CH]=C(c1ccc(C(F)(F)F)cc1)C1CO1 + [H]; 4.886
4-nitrophenyl: C=C(c1ccc([N+](=O)[O-])cc1)C1CO1; [CH]=C(c1ccc([N+](=O)[O-])cc1)C1CO1 + [H]; 4.887
allyl: C=CCC(=C)C1CO1; [CH]=C(CC=C)C1CO1 + [H]; 4.888
aminomethyl: C=C(CN)C1CO1; [CH]=C(CN)C1CO1 + [H]; 4.889
benzyl: C=C(Cc1ccccc1)C1CO1; [CH]=C(Cc1ccccc1)C1CO1 + [H]; 4.889
fluoromethyl: C=C(CF)C1CO1; [CH]=C(CF)C1CO1 + [H]; 4.891
2-thienyl: C=C(c1cccs1)C1CO1; [CH]=C(c1cccs1)C1CO1 + [H]; 4.894
chloromethyl: C=C(CCl)C1CO1; [CH]=C(CCl)C1CO1 + [H]; 4.895
carboxymethyl: C=C(CC(=O)O)C1CO1; [CH]=C(CC(=O)O)C1CO1 + [H]; 4.895
propargyl: C#CCC(=C)C1CO1; [CH]=C(CC#C)C1CO1 + [H]; 4.896
isopropenyl: C=C(C)C(=C)C1CO1; [CH]=C(C(=C)C)C1CO1 + [H]; 4.900
acetamido: C=C(NC(C)=O)C1CO1; [CH]=C(NC(C)=O)C1CO1 + [H]; 4.913
methoxymethyl: C=C(COC)C1CO1; [CH]=C(COC)C1CO1 + [H]; 4.926
difluoromethyl: C=C(C(F)F)C1CO1; [CH]=C(C(F)F)C1CO1 + [H]; 4.934
carboxy: C=C(C(=O)O)C1CO1; [CH]=C(C(=O)O)C1CO1 + [H]; 4.935
vinyl: C=CC(=C)C1CO1; [CH]=C(C=C)C1CO1 + [H]; 4.935
methoxy: C=C(OC)C1CO1; [CH]=C(OC)C1CO1 + [H]; 4.938
propynyl: C=C(C#CC)C1CO1; [CH]=C(C#CC)C1CO1 + [H]; 4.945
2-furyl: C=C(c1ccco1)C1CO1; [CH]=C(c1ccco1)C1CO1 + [H]; 4.950
ethynyl: C#CC(=C)C1CO1; [CH]=C(C#C)C1CO1 + [H]; 4.951
cyanomethyl: C=C(CC#N)C1CO1; [CH]=C(CC#N)C1CO1 + [H]; 4.963
cyano: C=C(C#N)C1CO1; [CH]=C(C#N)C1CO1 + [H]; 4.969
phenoxy: C=C(Oc1ccccc1)C1CO1; [CH]=C(Oc1ccccc1)C1CO1 + [H]; 4.976
acetoxy: C=C(OC(C)=O)C1CO1; [CH]=C(OC(C)=O)C1CO1 + [H]; 4.988
nitro: C=C(C1CO1)[N+](=O)[O-]; [CH]=C(C1CO1)[N+](=O)[O-] + [H]; 5.010
fluoro: C=C(F)C1CO1; [CH]=C(F)C1CO1 + [H]; 5.014
trifluoromethoxy: C=C(OC(F)(F)F)C1CO1; [CH]=C(OC(F)(F)F)C1CO1 + [H]; 5.020

### Loss of water

substituent: molecule; product; reaction enthalpy (eV)
H: CC(C)C(C)CO; C=C(C)C(C)C + O; 0.242
4-cyanophenyl: CC(C)C(CO)Cc1ccc(C#N)cc1; C=C(Cc1ccc(C#N)cc1)C(C)C + O; 0.249
dimethylphosphino: CC(C)C(CO)CP(C)C; C=C(CP(C)C)C(C)C + O; 0.250
4-methylphenyl: Cc1ccc(CC(CO)C(C)C)cc1; C=C(Cc1ccc(C)cc1)C(C)C + O; 0.259
2-thienyl: CC(C)C(CO)Cc1cccs1; C=C(Cc1cccs1)C(C)C + O; 0.274
fluoro: CC(C)C(CO)CF; C=C(CF)C(C)C + O; 0.315
dimethylamino: CC(C)C(CO)CN(C)C; C=C(CN(C)C)C(C)C + O; 0.337
acetoxy: CC(=O)OCC(CO)C(C)C; C=C(COC(C)=O)C(C)C + O; 0.420
acetamido: CC(=O)NCC(CO)C(C)C; C=C(CNC(C)=O)C(C)C + O; 0.439

### Proton affinity

substituent: molecule; product; proton affinity (eV)
cyano: N#CCC(=O)Cc1ccc(C(F)(F)F)cc1; N#CCC(=[OH+])Cc1ccc(C(F)(F)F)cc1; 7.997
cyanomethyl: N#CCCC(=O)Cc1ccc(C(F)(F)F)cc1; N#CCCC(=[OH+])Cc1ccc(C(F)(F)F)cc1; 8.404
hydroxy: O=C(CO)Cc1ccc(C(F)(F)F)cc1; OCC(=[OH+])Cc1ccc(C(F)(F)F)cc1; 8.549
H: CC(=O)Cc1ccc(C(F)(F)F)cc1; CC(=[OH+])Cc1ccc(C(F)(F)F)cc1; 8.607
isopropyl: CC(C)CC(=O)Cc1ccc(C(F)(F)F)cc1; CC(C)CC(=[OH+])Cc1ccc(C(F)(F)F)cc1; 8.747
carboxy: O=C(O)CC(=O)Cc1ccc(C(F)(F)F)cc1; O=C(O)CC(=[OH+])Cc1ccc(C(F)(F)F)cc1; 8.802
methoxymethyl: COCCC(=O)Cc1ccc(C(F)(F)F)cc1; COCCC(=[OH+])Cc1ccc(C(F)(F)F)cc1; 8.839
2-hydroxyethyl: O=C(CCCO)Cc1ccc(C(F)(F)F)cc1; OCCCC(=[OH+])Cc1ccc(C(F)(F)F)cc1; 9.227